Computed electron affinities of radicals (gas phase, 298.15 K, machine-learned potential, ±0.5 kcal/mol):

radical,anion,electron affinity (kcal/mol)
CON1CCC([O])CC1,CON1CCC([O-])CC1,49.2
[CH2]C(=O)ON1C=CCC1,[CH2-]C(=O)ON1C=CCC1,43.9
[C]#CCCCCC(C)C,[C-]#CCCCCC(C)C,67.2
[O]Nc1cccnc1,[O-]Nc1cccnc1,30.1
O[N]c1cccnc1,O[N-]c1cccnc1,36.3
NCc1ncccc1[O],NCc1ncccc1[O-],62.2